**Computed reaction enthalpies from bond strengths (gas phase, 298.15 K, bond dissociation enthalpies in kJ/mol, machine-learned potential, ±2 kJ/mol)**

COCCC(=C=O)C(N)=O + BrBr -> COCBr + NC(=O)C(=C=O)CBr
Broken: C-C in COCCC(=C=O)C(N)=O 333.4, Br-Br in BrBr 192.5
Formed: C-Br in COCBr 290.0, C-Br in NC(=O)C(=C=O)CBr 258.1
ΔH = 525.9 - 548.1 = -22.2 kJ/mol

CP(C)CCl + F -> CP(CF)CCl + [H][H]
Broken: C-H in CP(C)CCl 412.5, F-H in F 570.3
Formed: C-F in CP(CF)CCl 435.9, H-H in [H][H] 435.4
ΔH = 982.8 - 871.3 = 111.5 kJ/mol

CCCC=CCC#N + OO -> O + CCCC=CC(O)C#N
Broken: H-C in CCCC=CCC#N 338.5, O-O in OO 209.5
Formed: H-O in O 496.4, C-O in CCCC=CC(O)C#N 302.6
ΔH = 548.0 - 799.0 = -251.0 kJ/mol

O=C(C=CCCO)CC(F)(F)F + Br -> OCCC=CBr + O=CCC(F)(F)F
Broken: C-C in O=C(C=CCCO)CC(F)(F)F 405.7, Br-H in Br 364.7
Formed: C-Br in OCCC=CBr 336.5, C-H in O=CCC(F)(F)F 376.5
ΔH = 770.4 - 713.0 = 57.4 kJ/mol

CC(=O)C1CC(=O)N(F)C1 + N -> NC1CC(=O)N(F)C1 + CC=O
Broken: C-C in CC(=O)C1CC(=O)N(F)C1 340.2, N-H in N 448.6
Formed: C-N in NC1CC(=O)N(F)C1 358.3, C-H in CC=O 372.9
ΔH = 788.8 - 731.2 = 57.6 kJ/mol

CCC(CCC=O)C(=O)OC + C -> COC(C)=O + CCCCCC=O
Broken: C-C in CCC(CCC=O)C(=O)OC 388.8, C-H in C 438.0
Formed: C-C in COC(C)=O 395.3, C-H in CCCCCC=O 415.2
ΔH = 826.8 - 810.5 = 16.3 kJ/mol

NCc1cccc(C2CC2)c1 + ClCl -> NCc1cccc(C2CC2Cl)c1 + Cl
Broken: C-H in NCc1cccc(C2CC2)c1 452.4, Cl-Cl in ClCl 242.0
Formed: C-Cl in NCc1cccc(C2CC2Cl)c1 377.7, H-Cl in Cl 431.1
ΔH = 694.4 - 808.8 = -114.4 kJ/mol

C#CCOCC(C)(C)C + N -> C#CN + COCC(C)(C)C
Broken: C-C in C#CCOCC(C)(C)C 499.2, N-H in N 448.6
Formed: C-N in C#CN 505.5, C-H in COCC(C)(C)C 401.9
ΔH = 947.8 - 907.4 = 40.4 kJ/mol

CCC=COC(C)=O + Cl -> CCC=CCl + CC(=O)O
Broken: C-O in CCC=COC(C)=O 421.0, Cl-H in Cl 431.1
Formed: C-Cl in CCC=CCl 401.2, O-H in CC(=O)O 457.3
ΔH = 852.1 - 858.5 = -6.4 kJ/mol